Relaxed molecules, computed positions (Å). Atoms in no particular order

atom x y z
H1 2.802 0.594 0.641
H2 -1.717 2.233 -0.437
C3 2.041 0.096 0.063
H4 2.147 -0.975 -0.004
H5 -2.692 1.699 -1.833
H6 1.836 1.790 -1.373
F7 1.077 -2.698 1.423
H8 0.532 1.555 0.721
C9 1.467 0.806 -1.127
C10 -1.763 1.557 -1.291
H11 -1.648 -1.896 0.713
C12 -0.543 -0.234 0.105
C13 -1.674 0.125 -0.834
H14 -0.918 1.797 -1.934
H15 1.185 0.196 -1.974
C16 -0.745 -1.320 0.859
C17 0.650 0.654 0.133
C18 0.165 -1.848 1.920
O19 -2.485 -0.706 -1.181
F20 -0.544 -2.530 2.827
F21 0.830 -0.895 2.578

SMILES: CC(=O)/C(=C/C(F)(F)F)C1CC1

atom x y z
H1 -3.353 3.000 -0.007
H2 -1.566 -2.387 -0.526
H3 -2.232 -2.176 1.110
H4 -0.844 0.030 -1.951
C5 3.177 -2.283 0.212
O6 -0.193 -0.624 -1.654
H7 0.476 1.354 0.965
H8 -0.540 -2.676 0.899
O9 1.699 -1.043 1.337
C10 0.062 -0.332 -0.316
O11 -1.319 2.881 0.386
O12 -1.633 1.702 -1.489
C13 2.838 -1.783 1.424
C14 2.175 -1.823 -0.702
H15 3.277 -1.853 2.401
C16 0.240 1.169 -0.078
H17 2.094 -2.010 -1.757
H18 4.030 -2.901 -0.005
H19 -2.582 4.395 0.801
C20 1.311 -1.083 0.034
H21 -2.338 4.106 -0.947
C22 -2.480 3.645 0.026
H23 1.063 1.523 -0.699
O24 -1.011 -0.686 0.526
C25 -1.001 1.920 -0.478
C26 -1.348 -2.065 0.490

SMILES: COC(=O)C[C@](O)(OC)c1ccco1

atom x y z
C1 -0.249 -1.246 1.223
C2 0.455 0.801 -0.722
C3 0.977 1.277 -3.204
H4 -0.094 -2.048 1.953
H5 -3.163 -1.696 -0.628
H6 0.753 0.244 -3.433
C7 0.876 1.714 -1.807
H8 1.059 0.593 2.656
O9 -0.726 -0.112 1.864
H10 0.175 -0.568 3.675
H11 -2.891 -0.600 0.842
C12 -2.497 -1.309 0.129
H13 2.275 -0.253 -0.686
H14 -0.528 0.946 -0.303
C15 -1.225 -1.690 0.174
H16 -0.827 -2.402 -0.538
C17 1.279 -0.150 -0.279
H18 0.672 2.767 -1.639
O19 1.061 -1.081 0.692
H20 -0.448 1.085 3.464
O21 2.148 1.472 -2.407
C22 0.070 0.265 2.975
H23 0.849 1.994 -4.005

SMILES: C=C[C@H](OC)O/C=C/[C@@H]1CO1

atom x y z
H1 2.823 0.939 -1.406
C2 2.513 -2.832 -1.154
H3 -3.615 1.542 1.909
C4 -3.545 1.412 0.829
H5 -2.014 1.619 -0.686
C6 2.403 -0.696 -0.075
H7 3.223 -0.556 -3.350
N8 2.847 -2.300 -2.333
H9 -1.892 2.800 0.622
C10 2.153 0.151 1.139
C11 2.743 -0.133 -1.298
C12 2.286 -2.082 -0.008
H13 2.429 -3.911 -1.126
H14 -4.225 2.137 0.377
C15 -3.948 -0.002 0.436
H16 2.626 -0.283 2.016
C17 0.031 1.027 0.735
O18 -1.241 0.897 1.089
C19 2.955 -0.972 -2.388
H20 2.020 -2.569 0.920
O21 0.753 0.177 1.472
H22 -4.967 -0.218 0.752
C23 -2.148 1.769 0.384
H24 -3.895 -0.131 -0.645
H25 2.508 1.166 0.987
H26 -3.287 -0.734 0.896
O27 0.466 1.782 -0.096

SMILES: CCCOC(=O)OCc1ccncc1